Bonds broken and formed (computed, isolated molecules, 298.15 K, bond dissociation enthalpies in kJ/mol, ±1.7 kJ/mol)

C=NCC + hydrogen sulfide, S -> C=NS + ethane, CC: ΔH 34.2 kJ/mol
  broken: N-C in C=NCC 306.4, S-H in hydrogen sulfide, S 380.5
  formed: N-S in C=NS 229.9, C-H in ethane, CC 422.8